Electron affinities of radicals (computed, isolated molecules, 298.15 K, ±3 kJ/mol)

radical                     anion                        electron affinity (kJ/mol)
N#C[C](COc1ccccc1)CC(=O)O   N#C[C-](COc1ccccc1)CC(=O)O   208
N#CC([CH]C(=O)O)COc1ccccc1  N#CC([CH-]C(=O)O)COc1ccccc1  268
N#CC(COc1ccccc1)CC([O])=O   N#CC(COc1ccccc1)CC(=O)[O-]   414